# Conformers, computed (gas phase, atoms numbered as in the SMILES, hydrogens last, from a machine-learned potential, ±0.4 kJ/mol)

## C#C[C@@](O)(C#N)CS(C)(=O)=O

conformer,shape,energy above the lowest (kJ/mol)
1,C2-C3-O4-H13 -170°; C2-C3-C7-S8 180°; C3-C7-S8-C9 87°; hydrogen bond O4-H···O10 1.89 Å,0.0
2,C2-C3-O4-H13 -70°; C2-C3-C7-S8 64°; C3-C7-S8-C9 -89°; hydrogen bond O4-H···O11 1.91 Å,5.1
3,C2-C3-O4-H13 -66°; C2-C3-C7-S8 58°; C3-C7-S8-C9 152°; hydrogen bond O4-H···O11 1.94 Å,11.4
4,C2-C3-O4-H13 -173°; C2-C3-C7-S8 -176°; C3-C7-S8-C9 -152°; hydrogen bond O4-H···O11 1.91 Å,14.5

## C#CC[C@@](C)(O)C#N

conformer,shape,energy above the lowest (kJ/mol)
1,C2-C3-C4-C5 -174°; C3-C4-O6-H15 53°,0.0
2,C2-C3-C4-C5 -65°; C3-C4-O6-H15 -55°,5.5
3,C2-C3-C4-C5 59°; C3-C4-O6-H15 180°,5.6
4,C2-C3-C4-C5 -56°; C3-C4-O6-H15 -175°,8.3
5,C2-C3-C4-C5 176°; C3-C4-O6-H15 176°,11.7